# Enthalpies of homolysis, computed (isolated molecules, 298.15 K, machine-learned potential, ±2 kJ/mol)

## CCc1cnccc1C(C)(C)C

bond: radicals formed; enthalpy of homolysis (kJ/mol)
- C-C: [CH3] + [CH2]c1cnccc1C(C)(C)C; 320
- C-C: [CH2]C + CC(C)(C)c1[c]cncc1; 403
- C-C: CCc1[c]ccnc1 + C[C](C)C; 390
- C-C: CCc1cnccc1[C](C)C + [CH3]; 318
- C-H: [CH2]Cc1cnccc1C(C)(C)C + [H]; 424
- C-H: C[CH]c1cnccc1C(C)(C)C + [H]; 367
- C-H: CCc1[c]nccc1C(C)(C)C + [H]; 445
- C-H: CCc1cn[c]cc1C(C)(C)C + [H]; 450
- C-H: CCc1cnc[c]c1C(C)(C)C + [H]; 462
- C-H: [CH2]C(C)(C)c1ccncc1CC + [H]; 426

## O=C(O)c1ccc(F)s1

- C-O: O=[C]c1ccc(F)s1 + [OH]; 451
- C-C: O=[C]O + Fc1cc[c]s1; 469
- C-F: O=C(O)c1cc[c]s1 + [F]; 519
- O-H: [O]C(=O)c1ccc(F)s1 + [H]; 464
- C-H: O=C(O)c1[c]cc(F)s1 + [H]; 489
- C-H: O=C(O)c1c[c]c(F)s1 + [H]; 494